Reaction thermochemistry, calculated (isolated molecules, 298.15 K, from a machine-learned potential, ±3 kJ/mol)

| reaction | type | heat of reaction (kJ/mol) |
| --- | --- | --- |
| Nc1nc([N+](=O)[O-])co1 + 3 hydrogen, [H][H] → Nc1coc(N)n1 + 2 water, O | reduction of the nitro group with hydrogen | -477 |
| Nc1nc([N+](=O)[O-])co1 + nitric acid, O[N+](=O)[O-] → Nc1nc([N+](=O)[O-])c([N+](=O)[O-])o1 + water, O | nitration of the aromatic ring with nitric acid | -64 |
| Nc1nc([N+](=O)[O-])co1 + chlorine, ClCl → Nc1nc([N+](=O)[O-])c(Cl)o1 + hydrogen chloride, Cl | chlorination of the aromatic ring | -96 |
| Nc1ncco1 + chlorine, ClCl → Nc1ncc(Cl)o1 + hydrogen chloride, Cl | chlorination of the aromatic ring | -105 |
| Nc1ncco1 + nitric acid, O[N+](=O)[O-] → Nc1ncc([N+](=O)[O-])o1 + water, O | nitration of the aromatic ring with nitric acid | -103 |
| Nc1ncco1 + chlorine, ClCl → Nc1nc(Cl)co1 + hydrogen chloride, Cl | chlorination of the aromatic ring | -112 |
| Nc1ncco1 + nitric acid, O[N+](=O)[O-] → Nc1nc([N+](=O)[O-])co1 + water, O | nitration of the aromatic ring with nitric acid | -108 |
| O=C(O)c1coc(F)n1 → Fc1ncco1 + carbon dioxide, O=C=O | loss of carbon dioxide | -29 |
| O=C(O)c1coc(F)n1 + methanol, CO → COC(=O)c1coc(F)n1 + water, O | esterification with methanol | -21 |
| O=C(O)c1coc(F)n1 + chlorine, ClCl → O=C(O)c1nc(F)oc1Cl + hydrogen chloride, Cl | chlorination of the aromatic ring | -97 |
| O=C(O)c1coc(F)n1 + methane, C → Cc1coc(F)n1 + formic acid, O=CO | exchange of groups with methane | 19 |
| O=C(O)c1coc(S)n1 + nitric acid, O[N+](=O)[O-] → O=C(O)c1nc(S)oc1[N+](=O)[O-] + water, O | nitration of the aromatic ring with nitric acid | -68 |
| O=C(O)c1coc(S)n1 + methane, C → Cc1coc(S)n1 + formic acid, O=CO | exchange of groups with methane | 24 |
| O=C(O)c1coc(S)n1 + chlorine, ClCl → O=C(O)c1nc(S)oc1Cl + hydrogen chloride, Cl | chlorination of the aromatic ring | -99 |
| O=C(O)c1coc(S)n1 + methanol, CO → COC(=O)c1coc(S)n1 + water, O | esterification with methanol | -20 |
| O=C(O)c1cocn1 + methanol, CO → COC(=O)c1cocn1 + water, O | esterification with methanol | -19 |
| O=C(O)c1cocn1 → c1cocn1 + carbon dioxide, O=C=O | loss of carbon dioxide | -24 |
| O=C(O)c1cocn1 + nitric acid, O[N+](=O)[O-] → O=C(O)c1ncoc1[N+](=O)[O-] + water, O | nitration of the aromatic ring with nitric acid | -63 |
| O=C(O)c1cocn1 + chlorine, ClCl → O=C(O)c1ncoc1Cl + hydrogen chloride, Cl | chlorination of the aromatic ring | -99 |